A relaxed molecule: calculated positions (bohr); atoms in the order of the SMILES, hydrogens last

C1: at (-2.603, 0.689, 3.535)
O2: at (-0.729, -1.217, 3.316)
C3: at (-0.966, -2.606, 1.079)
C4: at (0.312, -1.353, -1.170)
O5: at (-0.058, -1.991, -3.318)
S6: at (2.501, 1.052, -0.262)
C7: at (3.469, 1.941, -3.372)
Cl8: at (1.505, 4.305, -4.747)
H9: at (-4.484, -0.158, 3.615)
H10: at (-2.226, 1.691, 5.283)
H11: at (-2.518, 2.017, 1.957)
H12: at (-0.031, -4.419, 1.360)
H13: at (-2.937, -2.956, 0.567)
H14: at (3.397, 0.296, -4.595)
H15: at (5.366, 2.705, -3.245)

SMILES: COCC(=O)SCCl